**Calculated enthalpies of isomers (isolated molecules, 298.15 K)**

C6H12O2 (±0.8 kJ/mol)

isomer,enthalpy above the lowest of these (kJ/mol)
C/C=C(/O)CCOC,9.0
C/C=C(\O)CCOC,0.0

C11H10FNO (±3 kJ/mol)

isomer,enthalpy above the lowest of these (kJ/mol)
C#CCN(C=O)Cc1ccc(F)cc1,153.8
C#CCC(=O)NCc1ccc(F)cc1,107.1
N#CC/C=C\OCc1ccc(F)cc1,102.7
C#Cc1cc(F)cc(C)c1NC(C)=O,81.5
C=C[C@](O)(C#N)Cc1ccc(F)cc1,76.0
COc1ccc(-c2ccc(F)cc2)[nH]1,37.7
N#Cc1ccc(CC(=O)CCF)cc1,9.6
NC(=O)/C=C/C=C/c1ccc(F)cc1,0.0

C7H14NO2P (±0.9 kJ/mol)

isomer,enthalpy above the lowest of these (kJ/mol)
CC(=O)C/C(CP(C)C)=N\O,0.6
CC(=O)C/C(CP(C)C)=N/O,0.0

C8H7F3N2O2 (±3 kJ/mol)

isomer,enthalpy above the lowest of these (kJ/mol)
NCc1cc([N+](=O)[O-])cc(C(F)(F)F)c1,340.6
O=[N+]([O-])c1cccc(NCC(F)(F)F)c1,338.9
O/N=C(\Cc1ccncc1)OC(F)(F)F,257.5
O=C(O)[C@H](Nc1ccncc1)C(F)(F)F,57.0
CCc1nc(C(=O)O)cc(C(F)(F)F)n1,27.6
NC(=O)c1ccc(OC(F)(F)F)cc1N,0.0